Bond lengths and angles (calculated, isolated molecules, atoms numbered as in the SMILES, hydrogens last)

C#C[C@@H]1CC[C@H](c2ccc(F)cc2)C1=O

bond: length (Å)
C1#C2: 1.206
C2-C3: 1.461
C3-C4: 1.535
C4-C5: 1.532
C5-C6: 1.535
C6-C7: 1.503
C7:C8: 1.397
C8:C9: 1.388
C9:C10: 1.384
C10-F11: 1.344
C10:C12: 1.381
C12:C13: 1.392
C6-C14: 1.534
C14=O15: 1.200
C14-C3: 1.543
C13:C7: 1.392
C1-H16: 1.062
C3-H17: 1.089
C4-H18: 1.091
C4-H19: 1.087
C5-H20: 1.091
C5-H21: 1.088
C6-H22: 1.095
C8-H23: 1.083
C9-H24: 1.080
C12-H25: 1.080
C13-H26: 1.082

angle: value (degrees)
C1-C2-C3: 177.0
C2-C3-C4: 111.7
C2-C3-C14: 107.8
C4-C3-C14: 102.7
C3-C4-C5: 103.5
C4-C5-C6: 104.3
C5-C6-C7: 115.8
C5-C6-C14: 104.0
C7-C6-C14: 113.4
C6-C7-C8: 120.2
C6-C7-C13: 121.0
C8-C7-C13: 118.8
C7-C8-C9: 121.0
C8-C9-C10: 118.5

C#C[C@@H]1CC[C@H](c2cccs2)C1=O

bond: length (Å)
C1#C2: 1.205
C2-C3: 1.454
C3-C4: 1.535
C4-C5: 1.531
C5-C6: 1.533
C6-C7: 1.509
C7:C8: 1.368
C8:C9: 1.423
C9:C10: 1.363
C10:S11: 1.713
C6-C12: 1.528
C12=O13: 1.201
C12-C3: 1.543
S11:C7: 1.725
C1-H14: 1.061
C3-H15: 1.095
C4-H16: 1.090
C4-H17: 1.087
C5-H18: 1.088
C5-H19: 1.092
C6-H20: 1.090
C8-H21: 1.079
C9-H22: 1.079
C10-H23: 1.077

angle: value (degrees)
C1-C2-C3: 178.4
C2-C3-C4: 115.7
C2-C3-C12: 112.9
C4-C3-C12: 104.1
C3-C4-C5: 103.4
C4-C5-C6: 103.6
C5-C6-C7: 112.9
C5-C6-C12: 102.7
C7-C6-C12: 107.7
C6-C7-C8: 128.6
C6-C7-S11: 120.7
C8-C7-S11: 110.7
C7-C8-C9: 112.9
C8-C9-C10: 112.5

C#C[C@@H]1CC[C@@H](c2ccncc2)C1=O

bond: length (Å)
C1#C2: 1.205
C2-C3: 1.452
C3-C4: 1.533
C4-C5: 1.529
C5-C6: 1.528
C6-C7: 1.503
C7:C8: 1.395
C8:C9: 1.388
C9:N10: 1.337
N10:C11: 1.333
C11:C12: 1.391
C6-C13: 1.537
C13=O14: 1.199
C13-C3: 1.539
C12:C7: 1.391
C1-H15: 1.061
C3-H16: 1.096
C4-H17: 1.091
C4-H18: 1.087
C5-H19: 1.088
C5-H20: 1.092
C6-H21: 1.098
C8-H22: 1.080
C9-H23: 1.082
C11-H24: 1.083
C12-H25: 1.080

angle: value (degrees)
C1-C2-C3: 178.6
C2-C3-C4: 116.1
C2-C3-C13: 113.7
C4-C3-C13: 103.7
C3-C4-C5: 103.0
C4-C5-C6: 103.6
C5-C6-C7: 118.2
C5-C6-C13: 103.7
C7-C6-C13: 114.3
C6-C7-C8: 120.6
C6-C7-C12: 122.3
C8-C7-C12: 117.1
C7-C8-C9: 119.2
C8-C9-N10: 124.1

C#C[C@@H]1CC[C@H](c2ccncc2)C1=O

bond: length (Å)
C1#C2: 1.206
C2-C3: 1.461
C3-C4: 1.535
C4-C5: 1.532
C5-C6: 1.534
C6-C7: 1.500
C7:C8: 1.389
C8:C9: 1.391
C9:N10: 1.333
N10:C11: 1.337
C11:C12: 1.387
C6-C13: 1.535
C13=O14: 1.200
C13-C3: 1.543
C12:C7: 1.394
C1-H15: 1.062
C3-H16: 1.089
C4-H17: 1.087
C4-H18: 1.091
C5-H19: 1.091
C5-H20: 1.088
C6-H21: 1.095
C8-H22: 1.082
C9-H23: 1.082
C11-H24: 1.082
C12-H25: 1.083

angle: value (degrees)
C1-C2-C3: 176.9
C2-C3-C4: 111.5
C2-C3-C13: 107.8
C4-C3-C13: 102.7
C3-C4-C5: 103.5
C4-C5-C6: 104.1
C5-C6-C7: 115.6
C5-C6-C13: 104.1
C7-C6-C13: 113.3
C6-C7-C8: 121.6
C6-C7-C12: 121.0
C8-C7-C12: 117.3
C7-C8-C9: 119.3
C8-C9-N10: 123.8

C#CC[C@@H]1CC[C@@H](B(O)O)C1=O

bond: length (Å)
C1#C2: 1.205
C2-C3: 1.461
C3-C4: 1.524
C4-C5: 1.527
C5-C6: 1.534
C6-C7: 1.534
C7-B8: 1.584
B8-O9: 1.355
B8-O10: 1.360
C7-C11: 1.512
C11=O12: 1.215
C11-C4: 1.520
C1-H13: 1.061
C3-H14: 1.090
C3-H15: 1.092
C4-H16: 1.097
C5-H17: 1.094
C5-H18: 1.087
C6-H19: 1.091
C6-H20: 1.087
C7-H21: 1.100
O9-H22: 0.968
O10-H23: 0.960

angle: value (degrees)
C1-C2-C3: 178.5
C2-C3-C4: 112.0
C3-C4-C5: 117.2
C3-C4-C11: 112.4
C5-C4-C11: 103.4
C4-C5-C6: 103.6
C5-C6-C7: 104.1
C6-C7-B8: 119.5
C6-C7-C11: 104.4
B8-C7-C11: 112.9
C7-B8-O9: 121.5
C7-B8-O10: 118.3
O9-B8-O10: 120.3
C7-C11-O12: 125.5

C#CC[C@@H]1CC[C@H](B(O)O)C1=O

bond: length (Å)
C1#C2: 1.205
C2-C3: 1.462
C3-C4: 1.527
C4-C5: 1.528
C5-C6: 1.535
C6-C7: 1.533
C7-B8: 1.594
B8-O9: 1.360
B8-O10: 1.355
C7-C11: 1.507
C11=O12: 1.214
C11-C4: 1.522
C1-H13: 1.062
C3-H14: 1.090
C3-H15: 1.090
C4-H16: 1.096
C5-H17: 1.092
C5-H18: 1.088
C6-H19: 1.087
C6-H20: 1.091
C7-H21: 1.094
O9-H22: 0.960
O10-H23: 0.966

angle: value (degrees)
C1-C2-C3: 177.5
C2-C3-C4: 111.9
C3-C4-C5: 117.2
C3-C4-C11: 112.1
C5-C4-C11: 103.3
C4-C5-C6: 104.2
C5-C6-C7: 103.7
C6-C7-B8: 116.5
C6-C7-C11: 105.0
B8-C7-C11: 108.5
C7-B8-O9: 118.6
C7-B8-O10: 121.4
O9-B8-O10: 120.0
C7-C11-O12: 125.4